## Enthalpies of homolysis of N#CCn1ccnn1, calculated (gas phase, 298.15 K, from a machine-learned potential, ±0.5 kcal/mol)

{"bond": "C-N", "radicals_formed": "[CH2]C#N + C1=CN=N[N]1", "enthalpy_of_homolysis_kcal_per_mol": 82.0}
{"bond": "C-H", "radicals_formed": "N#C[CH]n1ccnn1 + hydrogen atom ([H])", "enthalpy_of_homolysis_kcal_per_mol": 86.4}
{"bond": "C-C", "radicals_formed": "[C]#N + [CH2]n1ccnn1", "enthalpy_of_homolysis_kcal_per_mol": 108.5}
{"bond": "C-H", "radicals_formed": "N#CCn1c[c]nn1 + hydrogen atom ([H])", "enthalpy_of_homolysis_kcal_per_mol": 120.0}
{"bond": "C-H", "radicals_formed": "N#CCn1[c]cnn1 + hydrogen atom ([H])", "enthalpy_of_homolysis_kcal_per_mol": 121.9}